## Computed enthalpies of isomers (gas phase, 298.15 K)

### C7H7F2NO (±0.9 kJ/mol)

isomer: ΔH relative to the lowest isomer listed (kJ/mol)
N#CC/C=C/[C@@H](C=O)C(F)F: 0
N#CC/C=C\[C@@H](C=O)C(F)F: 5

### C2H3NOS (±1 kJ/mol)

N#C[C@@H](O)S: 52
OCN=C=S: 39
NC(=O)C=S: 1
O=C=NCS: 0
CSC#[N+][O-]: 255

### C10H13NO (±0.9 kJ/mol)

COC/N=C/Cc1ccccc1: 0
COC/N=C\Cc1ccccc1: 17

### C7H8F2N2O3 (±1 kJ/mol)

CC(=O)N[C@@H]1C(=O)NC(=O)[C@H]1C(F)F: 0
CC(=O)N[C@@H]1C(=O)NC(=O)[C@@H]1C(F)F: 11

### C9H11FO (±2 kJ/mol)

COCc1ccc(CF)cc1: 96
O[C@@H](F)CCc1ccccc1: 0

### C12H13NO4 (±1.1 kJ/mol)

COC(=O)[C@@H]1CC[C@H]1c1ccc([N+](=O)[O-])cc1: 0
COC(=O)[C@@H]1CC[C@@H]1c1ccc([N+](=O)[O-])cc1: 4

### C14H29BN2O3S (±1.3 kJ/mol)

OC[C@@H](CS[C@@H]1CCCCCN1B(O)O)[C@@H]1CCCNC1: 3
OC[C@@H](CS[C@H]1CCCCCN1B(O)O)[C@@H]1CCCNC1: 2
OC[C@@H](CS[C@H]1CCCCCN1B(O)O)[C@H]1CCCNC1: 0

### C9H9F2N4O2P (±1.2 kJ/mol)

C=CO[C@@H](F)[P@@](CC)c1nc(F)nc2onnc12: 0
C=CO[C@@H](F)[P@](CC)c1nc(F)nc2onnc12: 0